Deprotonation enthalpy by substituent, calculated (isolated molecules, 298.15 K, ±0.5 kcal/mol):

substituent,molecule,product,deprotonation enthalpy (kcal/mol)
amino,CC(N)C(=O)NCN,C[C-](N)C(=O)NCN,374.7
mercapto,CC(N)C(=O)NCS,C[C-](N)C(=O)NCS,370.2
methylsulfonyl,CC(N)C(=O)NCS(C)(=O)=O,C[C-](N)C(=O)NCS(C)(=O)=O,361.0
allyl,C=CCCNC(=O)C(C)N,C=CCCNC(=O)[C-](C)N,376.6
formyl,CC(N)C(=O)NCC=O,C[C-](N)C(=O)NCC=O,369.9